## Acidities of CC(=O)NCC=CO, computed (isolated molecules, 298.15 K, machine-learned potential, ±1.9 kJ/mol)

ion formed	atom	deprotonation enthalpy (kJ/mol)
CC(=O)NCC=C[O-]	O	1446.2
CC(=O)[N-]CC=CO	N	1460.0
[CH2-]C(=O)NCC=CO	C	1526.7